# Enthalpies of isomers (computed, gas phase, 298.15 K)

## C8H12O4S2 (±0.2 kcal/mol)

| isomer | relative enthalpy (kcal/mol) |
| --- | --- |
| CS(=O)(=O)[C@@H](O)[C@H](O)Cc1cccs1 | 0.0 |
| CS(=O)(=O)[C@@H](O)[C@@H](O)Cc1cccs1 | 1.6 |

## C6H8BNO4 (±0.2 kcal/mol)

| isomer | relative enthalpy (kcal/mol) |
| --- | --- |
| C=C/C=C(\B(O)O)C(=O)C(N)=O | 0.0 |
| C=C/C=C(/B(O)O)C(=O)C(N)=O | 0.8 |

## C9H14F3NO3S (±0.3 kcal/mol)

| isomer | relative enthalpy (kcal/mol) |
| --- | --- |
| CCO[C@@]1(C(F)(F)F)CCC[C@@H](C(=O)O)NS1 | 0.0 |
| CCO[C@@]1(C(F)(F)F)CCC[C@H](C(=O)O)NS1 | 0.9 |

## C8H12N2O3 (±0.2 kcal/mol)

| isomer | relative enthalpy (kcal/mol) |
| --- | --- |
| CC(=O)NCC(=O)/C=C\CC(N)=O | 0.0 |
| CC(=O)NCC(=O)/C=C/CC(N)=O | 0.4 |

## C5H11O3P (±0.4 kcal/mol)

| isomer | relative enthalpy (kcal/mol) |
| --- | --- |
| O=P(O)(O)C1CCCC1 | 0.0 |
| O=P(O)(O)CC1CCC1 | 18.4 |
| C=CCO[P@@](C)(=O)OC | 35.9 |
| COC(=O)CP(C)(C)=O | 39.5 |
| CC(=O)OCP(C)(C)=O | 41.3 |
| COC(=O)OCP(C)C | 75.9 |
| CP(C)CC(O)(O)C=O | 80.9 |
| CP(C)[C@@H](O)C(=O)CO | 85.3 |

## C9H14O4 (±0.6 kcal/mol)

| isomer | relative enthalpy (kcal/mol) |
| --- | --- |
| COC(=O)C[C@@H](OC(C)=O)C1CC1 | 0.0 |
| C=C(CCO)CO/C=C\CC(=O)O | 19.5 |

## C7H15NO3S (±0.2 kcal/mol)

| isomer | relative enthalpy (kcal/mol) |
| --- | --- |
| CCO[C@@H]1CS[C@H]1NOCCO | 0.0 |
| CCO[C@@H]1CS[C@@H]1NOCCO | 0.7 |

## C15H20N8O (±0.3 kcal/mol)

| isomer | relative enthalpy (kcal/mol) |
| --- | --- |
| CC(C)c1cnc(O[C@@H](N)[C@H]2c3nn[nH]c3NC[C@@H]2C#N)cc1N | 0.0 |
| CC(C)c1cnc(O[C@@H](N)[C@@H]2c3nn[nH]c3NC[C@H]2C#N)cc1N | 1.8 |
| CC(C)c1cnc(O[C@@H](N)[C@@H]2c3nn[nH]c3NC[C@@H]2C#N)cc1N | 1.8 |
| CC(C)c1cnc(O[C@@H](N)[C@H]2c3nn[nH]c3NC[C@H]2C#N)cc1N | 3.6 |